Enthalpies of homolysis (computed, isolated molecules, 298.15 K, ±0.5 kcal/mol)

NCCO[SiH2]O:

bond: radicals formed, enthalpy of homolysis (kcal/mol)
C-C: [CH2]N + [CH2]O[SiH2]O, 84.7
C-N: [NH2] + [CH2]CO[SiH2]O, 90.6
C-H: N[CH]CO[SiH2]O + [H], 93.7
Si-H: NCCO[SiH]O + [H], 94.7
C-H: NC[CH]O[SiH2]O + [H], 95.8
N-H: [NH]CCO[SiH2]O + [H], 100.5
C-O: [CH2]CN + [O][SiH2]O, 100.9
O-H: NCCO[SiH2][O] + [H], 117.5
O-Si: NCC[O] + O[SiH2], 124.3
O-Si: NCCO[SiH2] + [OH], 135.8

C=Cc1ccc2ccc(CN)nc2c1:

C-N: [CH2]c1ccc2ccc(C=C)cc2n1 + [NH2], 74.7
C-H: C=Cc1ccc2ccc([CH]N)nc2c1 + [H], 75.2
C-C: C=Cc1ccc2cc[c]nc2c1 + [CH2]N, 91.6
N-H: C=Cc1ccc2ccc(C[NH])nc2c1 + [H], 99.8
C-H: C=[C]c1ccc2ccc(CN)nc2c1 + [H], 102.7
C-H: [CH]=Cc1ccc2ccc(CN)nc2c1 + [H], 111.2
C-H: C=Cc1ccc2[c]cc(CN)nc2c1 + [H], 112.2
C-H: C=Cc1[c]cc2ccc(CN)nc2c1 + [H], 112.4
C-H: C=Cc1c[c]c2ccc(CN)nc2c1 + [H], 112.7
C-H: C=Cc1ccc2c[c]c(CN)nc2c1 + [H], 112.8
C-H: C=Cc1[c]c2nc(CN)ccc2cc1 + [H], 115.1
C-C: [CH]=C + NCc1ccc2cc[c]cc2n1, 116.4

[N-]=[N+]=Cc1ccc(C(N)=O)cc1:

C-H: [N-]=[N+]=[C]c1ccc(C(N)=O)cc1 + [H], 95.0
C-N: [N-]=[N+]=Cc1ccc([C]=O)cc1 + [NH2], 97.5
C-C: [N-]=[N+]=Cc1cc[c]cc1 + N[C]=O, 101.7
C-C: [CH]=[N+]=[N-] + NC(=O)c1cc[c]cc1, 104.8
N-H: [N-]=[N+]=Cc1ccc(C([NH])=O)cc1 + [H], 109.9
C-H: [N-]=[N+]=Cc1c[c]c(C(N)=O)cc1 + [H], 110.8
C-H: [N-]=[N+]=Cc1[c]cc(C(N)=O)cc1 + [H], 113.3

N#Cc1ccc2ccoc2c1:

C-H: N#Cc1c[c]c2ccoc2c1 + [H], 114.1
C-H: N#Cc1[c]cc2ccoc2c1 + [H], 115.0
C-H: N#Cc1[c]c2occc2cc1 + [H], 116.9
C-H: N#Cc1ccc2c[c]oc2c1 + [H], 119.9
C-H: N#Cc1ccc2[c]coc2c1 + [H], 120.7
C-C: [C]#N + [c]1ccc2ccoc2c1, 134.1

C=CC(Cl)CCC1CO1:

C-Cl: C=C[CH]CCC1CO1 + [Cl], 72.1
C-C: C=C[CH]Cl + [CH2]CC1CO1, 75.5
C-H: C=C[C](Cl)CCC1CO1 + [H], 83.1
C-C: [CH2]C(Cl)C=C + [CH2]C1CO1, 88.0
C-C: [CH2]CC(Cl)C=C + [CH]1CO1, 97.0
C-H: C=CC(Cl)C[CH]C1CO1 + [H], 98.2
C-C: [CH]=C + Cl[CH]CCC1CO1, 98.8
C-H: C=CC(Cl)[CH]CC1CO1 + [H], 99.0
C-H: C=CC(Cl)CC[C]1CO1 + [H], 102.8
C-H: C=CC(Cl)CCC1[CH]O1 + [H], 104.1
C-H: C=[C]C(Cl)CCC1CO1 + [H], 108.5
C-H: [CH]=CC(Cl)CCC1CO1 + [H], 112.2

COc1ccncc1OC(C)=O:

C-O: [CH3] + CC(=O)Oc1cnccc1[O], 69.7
C-O: COc1ccncc1[O] + C[C]=O, 74.8
C-C: COc1ccncc1O[C]=O + [CH3], 94.7
C-O: COc1[c]cncc1 + CC([O])=O, 98.5
C-H: [CH2]Oc1ccncc1OC(C)=O + [H], 98.6
C-H: [CH2]C(=O)Oc1cnccc1OC + [H], 98.7
C-O: C[O] + CC(=O)Oc1[c]ccnc1, 102.9
C-H: COc1c[c]ncc1OC(C)=O + [H], 107.6
C-H: COc1ccn[c]c1OC(C)=O + [H], 108.5
C-H: COc1[c]cncc1OC(C)=O + [H], 113.0

COCc1cc[nH]c(=O)c1:

C-O: C[O] + [CH2]c1cc[nH]c(=O)c1, 73.3
C-H: CO[CH]c1cc[nH]c(=O)c1 + [H], 82.6
C-O: [CH3] + [O]Cc1cc[nH]c(=O)c1, 84.3
C-H: [CH2]OCc1cc[nH]c(=O)c1 + [H], 96.8
N-H: COCC1=CC(=O)[N]C=C1 + [H], 96.9
C-C: [CH2]OC + O=c1c[c]cc[nH]1, 98.4
C-H: COCc1c[c][nH]c(=O)c1 + [H], 113.0
C-H: COCc1[c]c(=O)[nH]cc1 + [H], 115.9
C-H: COCc1[c]c[nH]c(=O)c1 + [H], 117.0

COC(C)=NCc1ccc(Cl)cc1:

C-N: COC(C)=[N] + [CH2]c1ccc(Cl)cc1, 67.4
C-O: [CH3] + CC([O])=NCc1ccc(Cl)cc1, 72.4
C-H: COC(C)=N[CH]c1ccc(Cl)cc1 + [H], 77.2
C-C: [CH2]N=C(C)OC + Clc1cc[c]cc1, 92.4
C-C: CO[C]=NCc1ccc(Cl)cc1 + [CH3], 95.6
C-H: [CH2]C(=NCc1ccc(Cl)cc1)OC + [H], 95.7
C-O: C[O] + C[C]=NCc1ccc(Cl)cc1, 96.8
C-Cl: COC(C)=NCc1cc[c]cc1 + [Cl], 97.5
C-H: [CH2]OC(C)=NCc1ccc(Cl)cc1 + [H], 99.3
C-H: COC(C)=NCc1[c]cc(Cl)cc1 + [H], 112.4
C-H: COC(C)=NCc1c[c]c(Cl)cc1 + [H], 114.4